Bond strengths, calculated (gas phase, 298.15 K, machine-learned potential, ±0.6 kcal/mol)

**CC(CCCO)c1nnns1**

{"bond": "C-C", "radicals_formed": "methyl radical, [CH3] + OCCC[CH]c1nnns1", "bond_dissociation_enthalpy_kcal_per_mol": 76.3}
{"bond": "C-C", "radicals_formed": "C[CH]c1nnns1 + [CH2]CCO", "bond_dissociation_enthalpy_kcal_per_mol": 78.8}
{"bond": "C-H", "radicals_formed": "C[C](CCCO)c1nnns1 + hydrogen atom, [H]", "bond_dissociation_enthalpy_kcal_per_mol": 85.1}
{"bond": "C-C", "radicals_formed": "[CH2]CC(C)c1nnns1 + [CH2]O", "bond_dissociation_enthalpy_kcal_per_mol": 87.6}
{"bond": "C-C", "radicals_formed": "[CH2]C(C)c1nnns1 + [CH2]CO", "bond_dissociation_enthalpy_kcal_per_mol": 91.1}
{"bond": "C-H", "radicals_formed": "CC(CC[CH]O)c1nnns1 + hydrogen atom, [H]", "bond_dissociation_enthalpy_kcal_per_mol": 95.0}
{"bond": "C-O", "radicals_formed": "[CH2]CCC(C)c1nnns1 + hydroxyl radical, [OH]", "bond_dissociation_enthalpy_kcal_per_mol": 95.1}
{"bond": "C-H", "radicals_formed": "CC([CH]CCO)c1nnns1 + hydrogen atom, [H]", "bond_dissociation_enthalpy_kcal_per_mol": 98.2}
{"bond": "C-H", "radicals_formed": "CC(C[CH]CO)c1nnns1 + hydrogen atom, [H]", "bond_dissociation_enthalpy_kcal_per_mol": 99.6}
{"bond": "C-H", "radicals_formed": "[CH2]C(CCCO)c1nnns1 + hydrogen atom, [H]", "bond_dissociation_enthalpy_kcal_per_mol": 102.2}
{"bond": "O-H", "radicals_formed": "CC(CCC[O])c1nnns1 + hydrogen atom, [H]", "bond_dissociation_enthalpy_kcal_per_mol": 105.1}
{"bond": "C-C", "radicals_formed": "C[CH]CCCO + [c]1nnns1", "bond_dissociation_enthalpy_kcal_per_mol": 109.1}

**CC(CCCc1cccnc1)c1coc(O[Si](C)(C)C)n1**

{"bond": "C-C", "radicals_formed": "C[CH]c1coc(O[Si](C)(C)C)n1 + [CH2]CCc1cccnc1", "bond_dissociation_enthalpy_kcal_per_mol": 77.9}
{"bond": "C-C", "radicals_formed": "[CH2]CC(C)c1coc(O[Si](C)(C)C)n1 + [CH2]c1cccnc1", "bond_dissociation_enthalpy_kcal_per_mol": 77.9}
{"bond": "C-C", "radicals_formed": "methyl radical, [CH3] + C[Si](C)(C)Oc1nc([CH]CCCc2cccnc2)co1", "bond_dissociation_enthalpy_kcal_per_mol": 78.2}
{"bond": "C-H", "radicals_formed": "C[C](CCCc1cccnc1)c1coc(O[Si](C)(C)C)n1 + hydrogen atom, [H]", "bond_dissociation_enthalpy_kcal_per_mol": 84.2}
{"bond": "C-H", "radicals_formed": "CC(CC[CH]c1cccnc1)c1coc(O[Si](C)(C)C)n1 + hydrogen atom, [H]", "bond_dissociation_enthalpy_kcal_per_mol": 86.3}
{"bond": "C-C", "radicals_formed": "[CH2]C(C)c1coc(O[Si](C)(C)C)n1 + [CH2]Cc1cccnc1", "bond_dissociation_enthalpy_kcal_per_mol": 91.4}
{"bond": "O-Si", "radicals_formed": "CC(CCCc1cccnc1)c1coc([O])n1 + C[Si](C)C", "bond_dissociation_enthalpy_kcal_per_mol": 94.8}
{"bond": "C-Si", "radicals_formed": "CC(CCCc1cccnc1)c1coc(O[Si](C)C)n1 + methyl radical, [CH3]", "bond_dissociation_enthalpy_kcal_per_mol": 95.8}
{"bond": "C-H", "radicals_formed": "CC(C[CH]Cc1cccnc1)c1coc(O[Si](C)(C)C)n1 + hydrogen atom, [H]", "bond_dissociation_enthalpy_kcal_per_mol": 99.0}
{"bond": "C-H", "radicals_formed": "CC([CH]CCc1cccnc1)c1coc(O[Si](C)(C)C)n1 + hydrogen atom, [H]", "bond_dissociation_enthalpy_kcal_per_mol": 99.3}
{"bond": "C-H", "radicals_formed": "[CH2][Si](C)(C)Oc1nc(C(C)CCCc2cccnc2)co1 + hydrogen atom, [H]", "bond_dissociation_enthalpy_kcal_per_mol": 101.7}
{"bond": "C-H", "radicals_formed": "[CH2]C(CCCc1cccnc1)c1coc(O[Si](C)(C)C)n1 + hydrogen atom, [H]", "bond_dissociation_enthalpy_kcal_per_mol": 102.5}
{"bond": "C-C", "radicals_formed": "[CH2]CCC(C)c1coc(O[Si](C)(C)C)n1 + [c]1cccnc1", "bond_dissociation_enthalpy_kcal_per_mol": 103.8}
{"bond": "C-H", "radicals_formed": "CC(CCCc1[c]nccc1)c1coc(O[Si](C)(C)C)n1 + hydrogen atom, [H]", "bond_dissociation_enthalpy_kcal_per_mol": 106.6}
{"bond": "C-H", "radicals_formed": "CC(CCCc1cc[c]nc1)c1coc(O[Si](C)(C)C)n1 + hydrogen atom, [H]", "bond_dissociation_enthalpy_kcal_per_mol": 107.4}
{"bond": "C-C", "radicals_formed": "C[CH]CCCc1cccnc1 + C[Si](C)(C)Oc1n[c]co1", "bond_dissociation_enthalpy_kcal_per_mol": 110.7}
{"bond": "C-H", "radicals_formed": "CC(CCCc1[c]ccnc1)c1coc(O[Si](C)(C)C)n1 + hydrogen atom, [H]", "bond_dissociation_enthalpy_kcal_per_mol": 111.6}
{"bond": "C-H", "radicals_formed": "CC(CCCc1c[c]cnc1)c1coc(O[Si](C)(C)C)n1 + hydrogen atom, [H]", "bond_dissociation_enthalpy_kcal_per_mol": 111.8}
{"bond": "C-H", "radicals_formed": "CC(CCCc1cccnc1)c1[c]oc(O[Si](C)(C)C)n1 + hydrogen atom, [H]", "bond_dissociation_enthalpy_kcal_per_mol": 121.6}
{"bond": "C-O", "radicals_formed": "CC(CCCc1cccnc1)c1co[c]n1 + C[Si](C)(C)[O]", "bond_dissociation_enthalpy_kcal_per_mol": 126.1}

**CC(CCO)(c1nnncc1B(O)O)C(F)F**

{"bond": "C-C", "radicals_formed": "methyl radical, [CH3] + OCC[C](c1nnncc1B(O)O)C(F)F", "bond_dissociation_enthalpy_kcal_per_mol": 76.4}
{"bond": "C-C", "radicals_formed": "C[C](CCO)c1nnncc1B(O)O + F[CH]F", "bond_dissociation_enthalpy_kcal_per_mol": 77.8}
{"bond": "C-C", "radicals_formed": "C[C](c1nnncc1B(O)O)C(F)F + [CH2]CO", "bond_dissociation_enthalpy_kcal_per_mol": 77.9}
{"bond": "C-C", "radicals_formed": "[CH2]C(C)(c1nnncc1B(O)O)C(F)F + [CH2]O", "bond_dissociation_enthalpy_kcal_per_mol": 85.8}
{"bond": "C-C", "radicals_formed": "C[C](CCO)C(F)F + OB(O)c1[c]nnnc1", "bond_dissociation_enthalpy_kcal_per_mol": 87.5}
{"bond": "C-O", "radicals_formed": "[CH2]CC(C)(c1nnncc1B(O)O)C(F)F + hydroxyl radical, [OH]", "bond_dissociation_enthalpy_kcal_per_mol": 92.8}
{"bond": "C-H", "radicals_formed": "CC(C[CH]O)(c1nnncc1B(O)O)C(F)F + hydrogen atom, [H]", "bond_dissociation_enthalpy_kcal_per_mol": 94.8}
{"bond": "C-H", "radicals_formed": "CC([CH]CO)(c1nnncc1B(O)O)C(F)F + hydrogen atom, [H]", "bond_dissociation_enthalpy_kcal_per_mol": 98.3}
{"bond": "C-H", "radicals_formed": "CC(CCO)([C](F)F)c1nnncc1B(O)O + hydrogen atom, [H]", "bond_dissociation_enthalpy_kcal_per_mol": 102.1}
{"bond": "C-H", "radicals_formed": "[CH2]C(CCO)(c1nnncc1B(O)O)C(F)F + hydrogen atom, [H]", "bond_dissociation_enthalpy_kcal_per_mol": 102.7}
{"bond": "O-H", "radicals_formed": "CC(CC[O])(c1nnncc1B(O)O)C(F)F + hydrogen atom, [H]", "bond_dissociation_enthalpy_kcal_per_mol": 104.6}
{"bond": "C-H", "radicals_formed": "CC(CCO)(c1nnn[c]c1B(O)O)C(F)F + hydrogen atom, [H]", "bond_dissociation_enthalpy_kcal_per_mol": 106.7}
{"bond": "C-B", "radicals_formed": "CC(CCO)(c1[c]cnnn1)C(F)F + O[B]O", "bond_dissociation_enthalpy_kcal_per_mol": 109.8}
{"bond": "O-H", "radicals_formed": "CC(CCO)(c1nnncc1B([O])O)C(F)F + hydrogen atom, [H]", "bond_dissociation_enthalpy_kcal_per_mol": 113.6}
{"bond": "C-F", "radicals_formed": "CC([CH]F)(CCO)c1nnncc1B(O)O + fluorine atom, [F]", "bond_dissociation_enthalpy_kcal_per_mol": 120.1}
{"bond": "B-O", "radicals_formed": "CC(CCO)(c1nnncc1[B]O)C(F)F + hydroxyl radical, [OH]", "bond_dissociation_enthalpy_kcal_per_mol": 146.2}

**CC(CCO)C1(Oc2cocn2)CCCO1**

{"bond": "C-O", "radicals_formed": "CC(CCO)[C]1CCCO1 + [O]c1cocn1", "bond_dissociation_enthalpy_kcal_per_mol": 64.8}
{"bond": "C-C", "radicals_formed": "[CH2]C(C)C1(Oc2cocn2)CCCO1 + [CH2]O", "bond_dissociation_enthalpy_kcal_per_mol": 87.1}
{"bond": "C-C", "radicals_formed": "methyl radical, [CH3] + OCC[CH]C1(Oc2cocn2)CCCO1", "bond_dissociation_enthalpy_kcal_per_mol": 87.7}
{"bond": "C-C", "radicals_formed": "C[CH]C1(Oc2cocn2)CCCO1 + [CH2]CO", "bond_dissociation_enthalpy_kcal_per_mol": 89.2}
{"bond": "C-C", "radicals_formed": "C[CH]CCO + c1nc(O[C]2CCCO2)co1", "bond_dissociation_enthalpy_kcal_per_mol": 90.0}
{"bond": "C-H", "radicals_formed": "CC(CCO)C1(Oc2cocn2)CC[CH]O1 + hydrogen atom, [H]", "bond_dissociation_enthalpy_kcal_per_mol": 94.1}
{"bond": "C-O", "radicals_formed": "[CH2]CC(C)C1(Oc2cocn2)CCCO1 + hydroxyl radical, [OH]", "bond_dissociation_enthalpy_kcal_per_mol": 95.4}
{"bond": "C-H", "radicals_formed": "C[C](CCO)C1(Oc2cocn2)CCCO1 + hydrogen atom, [H]", "bond_dissociation_enthalpy_kcal_per_mol": 95.6}
{"bond": "C-H", "radicals_formed": "CC(C[CH]O)C1(Oc2cocn2)CCCO1 + hydrogen atom, [H]", "bond_dissociation_enthalpy_kcal_per_mol": 96.5}
{"bond": "C-H", "radicals_formed": "CC([CH]CO)C1(Oc2cocn2)CCCO1 + hydrogen atom, [H]", "bond_dissociation_enthalpy_kcal_per_mol": 98.1}
{"bond": "C-H", "radicals_formed": "CC(CCO)C1(Oc2cocn2)C[CH]CO1 + hydrogen atom, [H]", "bond_dissociation_enthalpy_kcal_per_mol": 98.4}
{"bond": "C-H", "radicals_formed": "CC(CCO)C1(Oc2cocn2)[CH]CCO1 + hydrogen atom, [H]", "bond_dissociation_enthalpy_kcal_per_mol": 99.7}
{"bond": "C-H", "radicals_formed": "[CH2]C(CCO)C1(Oc2cocn2)CCCO1 + hydrogen atom, [H]", "bond_dissociation_enthalpy_kcal_per_mol": 101.3}
{"bond": "C-O", "radicals_formed": "CC(CCO)C1([O])CCCO1 + [c]1cocn1", "bond_dissociation_enthalpy_kcal_per_mol": 106.7}
{"bond": "O-H", "radicals_formed": "CC(CC[O])C1(Oc2cocn2)CCCO1 + hydrogen atom, [H]", "bond_dissociation_enthalpy_kcal_per_mol": 107.0}
{"bond": "C-H", "radicals_formed": "CC(CCO)C1(Oc2co[c]n2)CCCO1 + hydrogen atom, [H]", "bond_dissociation_enthalpy_kcal_per_mol": 118.9}
{"bond": "C-H", "radicals_formed": "CC(CCO)C1(Oc2[c]ocn2)CCCO1 + hydrogen atom, [H]", "bond_dissociation_enthalpy_kcal_per_mol": 122.8}

**CC(CCO)Oc1[nH]nc(F)c1C(F)(F)F**

{"bond": "C-O", "radicals_formed": "C[CH]CCO + [O]c1[nH]nc(F)c1C(F)(F)F", "bond_dissociation_enthalpy_kcal_per_mol": 64.9}
{"bond": "C-C", "radicals_formed": "[CH2]C(C)Oc1[nH]nc(F)c1C(F)(F)F + [CH2]O", "bond_dissociation_enthalpy_kcal_per_mol": 90.6}
{"bond": "C-C", "radicals_formed": "methyl radical, [CH3] + OCC[CH]Oc1[nH]nc(F)c1C(F)(F)F", "bond_dissociation_enthalpy_kcal_per_mol": 91.2}
{"bond": "C-C", "radicals_formed": "C[CH]Oc1[nH]nc(F)c1C(F)(F)F + [CH2]CO", "bond_dissociation_enthalpy_kcal_per_mol": 93.1}
{"bond": "C-H", "radicals_formed": "CC(C[CH]O)Oc1[nH]nc(F)c1C(F)(F)F + hydrogen atom, [H]", "bond_dissociation_enthalpy_kcal_per_mol": 96.7}
{"bond": "N-H", "radicals_formed": "CC(CCO)OC1=C(C(F)(F)F)C(F)=N[N]1 + hydrogen atom, [H]", "bond_dissociation_enthalpy_kcal_per_mol": 96.8}
{"bond": "C-O", "radicals_formed": "[CH2]CC(C)Oc1[nH]nc(F)c1C(F)(F)F + hydroxyl radical, [OH]", "bond_dissociation_enthalpy_kcal_per_mol": 97.1}
{"bond": "C-H", "radicals_formed": "C[C](CCO)Oc1[nH]nc(F)c1C(F)(F)F + hydrogen atom, [H]", "bond_dissociation_enthalpy_kcal_per_mol": 97.1}
{"bond": "C-H", "radicals_formed": "CC([CH]CO)Oc1[nH]nc(F)c1C(F)(F)F + hydrogen atom, [H]", "bond_dissociation_enthalpy_kcal_per_mol": 101.9}
{"bond": "C-H", "radicals_formed": "[CH2]C(CCO)Oc1[nH]nc(F)c1C(F)(F)F + hydrogen atom, [H]", "bond_dissociation_enthalpy_kcal_per_mol": 103.4}
{"bond": "O-H", "radicals_formed": "CC(CC[O])Oc1[nH]nc(F)c1C(F)(F)F + hydrogen atom, [H]", "bond_dissociation_enthalpy_kcal_per_mol": 107.8}
{"bond": "C-O", "radicals_formed": "CC([O])CCO + Fc1n[nH][c]c1C(F)(F)F", "bond_dissociation_enthalpy_kcal_per_mol": 111.0}
{"bond": "C-C", "radicals_formed": "CC(CCO)Oc1[c]c(F)n[nH]1 + F[C](F)F", "bond_dissociation_enthalpy_kcal_per_mol": 118.9}
{"bond": "C-F", "radicals_formed": "CC(CCO)Oc1[nH]nc(F)c1[C](F)F + fluorine atom, [F]", "bond_dissociation_enthalpy_kcal_per_mol": 122.3}
{"bond": "C-F", "radicals_formed": "CC(CCO)Oc1[nH]n[c]c1C(F)(F)F + fluorine atom, [F]", "bond_dissociation_enthalpy_kcal_per_mol": 128.4}